# Computed electron affinities of radicals (gas phase, 298.15 K, ±0.5 kcal/mol)

radical,anion,electron affinity (kcal/mol)
[O]N=CN1CCCC1,[O-]N=CN1CCCC1,30.8
[NH]CNC(=O)c1cccc(C2CC2)c1,[NH-]CNC(=O)c1cccc(C2CC2)c1,33.6
[CH2]C(=O)OCC=CF,[CH2-]C(=O)OCC=CF,44.4
[CH2]C(=O)NCOC(=O)c1cccc(C(F)(F)F)c1,[CH2-]C(=O)NCOC(=O)c1cccc(C(F)(F)F)c1,47.5
[CH2]C(=O)NCC(=O)CC=O,[CH2-]C(=O)NCC(=O)CC=O,51.0
[CH2]C(=O)Nc1ccncc1CC,[CH2-]C(=O)Nc1ccncc1CC,51.2
CC(=O)N[CH]C(=O)CC=O,CC(=O)N[CH-]C(=O)CC=O,51.5
C#CC1=CC(OC)=N[N]1,C#Cc1cc(OC)n[n-]1,65.0
NC[N]C(=O)c1cccc(C2CC2)c1,NC[N-]C(=O)c1cccc(C2CC2)c1,69.8
CC(C)C1=C[N]c2cc([N+](=O)[O-])ccc21,CC(C)c1c[n-]c2cc([N+](=O)[O-])ccc12,70.9
CCc1cnccc1[N]C(C)=O,CCc1cnccc1[N-]C(C)=O,72.0
CC(=O)[N]COC(=O)c1cccc(C(F)(F)F)c1,CC(=O)[N-]COC(=O)c1cccc(C(F)(F)F)c1,76.2
CC(=O)NCC(=O)[CH]C=O,CC(=O)NCC(=O)[CH-]C=O,76.7
O=CC(=O)[S],O=CC(=O)[S-],78.5
CC(=O)[N]CC(=O)CC=O,CC(=O)[N-]CC(=O)CC=O,79.1